Conformers of CC(C)[C@@H]1C[C@H]2CC[C@H]2S1, computed (gas phase, atoms numbered as in the SMILES, hydrogens last, ±0.4 kJ/mol)

| conformer | shape | ΔE (kJ/mol) |
| --- | --- | --- |
| 1 | C1-C2-C4-C5 -60° | 0.00 |
| 2 | C1-C2-C4-C5 -176° | 4.77 |
| 3 | C1-C2-C4-C5 -68° | 5.25 |
| 4 | C1-C2-C4-C5 -57° | 8.80 |
| 5 | C1-C2-C4-C5 -176° | 9.86 |